## Vibrations, computed (isolated molecules, harmonic)

### C#C[C@@H]1C[C@@H](S(=O)(=O)c2ccccc2)[C@H](C(=O)O)C1, C14H14O4S

Frequencies (harmonic, cm-1): 21, 30, 43, 46, 74, 77, 112, 142, 167, 184, 213, 238, 277, 289, 300, 318, 402, 407, 435, 450, 483, 507, 517, 558, 590, 605, 618, 621, 652, 653, 669, 702, 725, 753, 754, 784, 865, 885, 900, 938, 952, 983, 989, 998, 1015, 1017, 1042, 1045, 1078, 1097, 1099, 1115, 1121, 1150, 1172, 1177, 1186, 1198, 1233, 1240, 1269, 1286, 1303, 1326, 1327, 1340, 1345, 1346, 1374, 1392, 1428, 1480, 1494, 1509, 1516, 1631, 1637, 1812, 2176, 3046, 3056, 3074, 3075, 3107, 3131, 3135, 3188, 3198, 3204, 3211, 3216, 3462, 3768
Zero-point energy: 675 kJ/mol
Entropy at 298.15 K (vibrations below 60 cm^-1 counted as 60): 564.3 J/(mol K)
Rotational constants (GHz): 0.626, 0.261, 0.216

### C#C[C@@H]1C[C@H](C(=O)O)[C@H](S(=O)(=O)c2ccccc2)C1, C14H14O4S

Frequencies (harmonic, cm-1): 23, 29, 72, 87, 90, 104, 130, 164, 181, 197, 211, 230, 267, 283, 317, 354, 376, 411, 417, 456, 485, 516, 517, 553, 567, 579, 615, 621, 648, 651, 668, 683, 703, 748, 765, 775, 834, 866, 888, 944, 956, 999, 1000, 1010, 1016, 1016, 1028, 1046, 1068, 1099, 1103, 1111, 1131, 1148, 1177, 1177, 1186, 1202, 1214, 1260, 1270, 1284, 1318, 1323, 1327, 1330, 1347, 1350, 1373, 1382, 1434, 1480, 1499, 1508, 1517, 1630, 1636, 1813, 2175, 3037, 3042, 3079, 3086, 3094, 3139, 3143, 3188, 3199, 3207, 3215, 3227, 3462, 3774
Zero-point energy: 675 kJ/mol
Entropy at 298.15 K (vibrations below 60 cm^-1 counted as 60): 551.8 J/(mol K)
Rotational constants (GHz): 0.452, 0.348, 0.295

### C#C[C@H]1C[C@@H](S(=O)(=O)c2ccccc2)[C@H](C(=O)O)C1, C14H14O4S

Frequencies (harmonic, cm-1): 29, 37, 48, 68, 82, 87, 123, 173, 186, 193, 209, 254, 260, 318, 323, 335, 405, 407, 412, 462, 486, 504, 543, 554, 598, 621, 635, 650, 655, 656, 700, 710, 739, 762, 774, 829, 865, 866, 885, 944, 950, 954, 999, 1014, 1015, 1018, 1045, 1047, 1080, 1088, 1100, 1109, 1119, 1170, 1175, 1179, 1198, 1210, 1230, 1250, 1277, 1294, 1320, 1326, 1338, 1342, 1347, 1357, 1370, 1393, 1412, 1481, 1485, 1504, 1516, 1632, 1636, 1832, 2177, 3038, 3059, 3063, 3066, 3079, 3130, 3150, 3191, 3200, 3206, 3213, 3218, 3463, 3574
Zero-point energy: 676 kJ/mol
Entropy at 298.15 K (vibrations below 60 cm^-1 counted as 60): 556.6 J/(mol K)
Rotational constants (GHz): 0.497, 0.258, 0.202

### C/C(=C/c1ccc(Cl)cc1)CC(=O)O, C11H11ClO2

Frequencies (harmonic, cm-1): 24, 40, 53, 67, 112, 153, 178, 196, 274, 283, 320, 380, 387, 420, 456, 486, 498, 528, 545, 641, 656, 667, 701, 736, 826, 835, 851, 878, 884, 909, 955, 974, 996, 1035, 1055, 1066, 1120, 1121, 1162, 1187, 1198, 1227, 1275, 1297, 1306, 1330, 1378, 1414, 1420, 1430, 1463, 1490, 1500, 1530, 1610, 1643, 1719, 1814, 3026, 3052, 3088, 3099, 3129, 3143, 3182, 3188, 3211, 3212, 3768
Zero-point energy: 513 kJ/mol
Entropy at 298.15 K (vibrations below 60 cm^-1 counted as 60): 489.2 J/(mol K)
Rotational constants (GHz): 1.169, 0.288, 0.245